**Heats of reaction, calculated (gas phase, 298.15 K, ±0.4 to 1.2 kcal/mol)**

| reaction | type | ΔH (kcal/mol) |
| --- | --- | --- |
| COCC(=O)Nc1cccc(N(C)C)c1 + O[N+](=O)[O-] ⇌ COCC(=O)Nc1cc(N(C)C)ccc1[N+](=O)[O-] + O | nitration of the aromatic ring with nitric acid | -32.9 |
| COCC(=O)Nc1cccc(N(C)C)c1 + O[N+](=O)[O-] ⇌ COCC(=O)Nc1cc(N(C)C)cc([N+](=O)[O-])c1 + O | nitration of the aromatic ring with nitric acid | -32.0 |
| COCC(=O)Nc1cccc(N(C)C)c1 + ClCl ⇌ COCC(=O)Nc1ccc(Cl)c(N(C)C)c1 + Cl | chlorination of the aromatic ring | -27.1 |
| COCC(=O)Nc1cccc(N(C)C)c1 + O ⇌ CN(C)c1cccc(N)c1 + COCC(=O)O | hydrolysis of the C(=O)-N bond | 6.8 |
| COCC(=O)Nc1cccc(N(C)C)c1 + C ⇌ CC(=O)Nc1cccc(N(C)C)c1 + COC | exchange of groups with methane | 6.2 |
| COCC(=O)Nc1cccc(N(C)C)c1 + C ⇌ CCOC + CN(C)c1cccc(NC=O)c1 | exchange of groups with methane | 8.9 |
| COCC(=O)Nc1cccc(N(C)C)c1 + ClCl ⇌ COCC(=O)Nc1cccc(N(C)CCl)c1 + Cl | chlorination of a saturated carbon | -32.1 |
| COCC(=O)Nc1cccc(N(C)C)c1 + ClCl ⇌ CN(C)c1cccc(NC(=O)COCCl)c1 + Cl | chlorination of a saturated carbon | -30.3 |
| CC#CCC(=O)OC(C)C + [H][H] ⇌ CC=CCC(=O)OC(C)C | hydrogenation of the C#C bond to C=C | -40.3 |
| CC#CCC(=O)OC(C)C + C ⇌ C#CCC(=O)OC(C)C + CC | exchange of groups with methane | 7.3 |
| CC#CCC(=O)OC(C)C + ClCl ⇌ CC#CCC(=O)OC(C)(C)Cl + Cl | chlorination of a saturated carbon | -28.6 |
| CC#CCC(=O)OC(C)C + C ⇌ C#CC + CCC(=O)OC(C)C | exchange of groups with methane | 3.1 |
| CC#CCC(=O)OC(C)C + ClCl ⇌ CC(C)OC(=O)CC#CCCl + Cl | chlorination of a saturated carbon | -24.2 |
| CC#CCC(=O)OC(C)C + O ⇌ CC#CCC(=O)O + CC(C)O | hydrolysis of the C(=O)-O bond | 4.6 |
| COC(=O)COC=CS(C)=O + Br ⇌ COC(=O)COCC(Br)S(C)=O | addition of hydrogen bromide to the C=C bond | -12.3 |
| COC(=O)COC=CS(C)=O + C ⇌ COC(C)=O + COC=CS(C)=O | exchange of groups with methane | 0.5 |
| COC(=O)COC=CS(C)=O + C ⇌ CCOC=CS(C)=O + COC=O | exchange of groups with methane | 4.4 |
| COC(=O)COC=CS(C)=O + C=CC=C ⇌ COC(=O)COC1CC=CCC1S(C)=O | Diels-Alder reaction with 1,3-butadiene | -41.0 |
| COC(=O)COC=CS(C)=O + O ⇌ CO + CS(=O)C=COCC(=O)O | hydrolysis of the C(=O)-O bond | 5.6 |
| COC(=O)COC=CS(C)=O + ClCl ⇌ COC(=O)C(Cl)OC=CS(C)=O + Cl | chlorination of a saturated carbon | -26.5 |
| COC(=O)COC=CS(C)=O + O ⇌ COC(=O)COC(O)CS(C)=O | addition of water to the C=C bond | -16.1 |
| COC(=O)COC=CS(C)=O + [H][H] ⇌ COC(=O)COCCS(C)=O | hydrogenation of the C=C bond | -27.8 |
| CCCC=NCCl + ClCl ⇌ CCC(Cl)C=NCCl + Cl | chlorination of a saturated carbon | -29.6 |
| CCCC=NCCl + O ⇌ CCCC=NCO + Cl | exchange of chlorine for hydroxyl | 2.3 |
| CCCC=NCCl + [H][H] ⇌ CCCCNCCl | hydrogenation of the C=N bond | -25.1 |
| CCCC=NCCl + C ⇌ CC=NCCl + CCC | exchange of groups with methane | 2.6 |
| CCCC=NCCl + ClCl ⇌ CC(Cl)CC=NCCl + Cl | chlorination of a saturated carbon | -31.1 |
| COC1CCN(Br)C1 + ClCl ⇌ COC1CC(Cl)N(Br)C1 + Cl | chlorination of a saturated carbon | -32.9 |
| COC1CCN(Br)C1 + ClCl ⇌ COC1CN(Br)CC1Cl + Cl | chlorination of a saturated carbon | -28.9 |
| C=CC(OCC=Cc1ccco1)c1cccs1 + [H][H] ⇌ CCC(OCC=Cc1ccco1)c1cccs1 | hydrogenation of the C=C bond | -33.1 |
| C=CC(OCC=Cc1ccco1)c1cccs1 + Br ⇌ C=CC(OCC(Br)Cc1ccco1)c1cccs1 | addition of hydrogen bromide to the C=C bond | -15.7 |
| C=CC(OCC=Cc1ccco1)c1cccs1 + ClCl ⇌ C=CC(OC(Cl)C=Cc1ccco1)c1cccs1 + Cl | chlorination of a saturated carbon | -33.7 |
| C=CC(OCC=Cc1ccco1)c1cccs1 + C ⇌ C=CC(OCC)c1cccs1 + C=Cc1ccco1 | exchange of groups with methane | 4.1 |
| C=CC(OCC=Cc1ccco1)c1cccs1 + Br ⇌ C=CC(OCCC(Br)c1ccco1)c1cccs1 | addition of hydrogen bromide to the C=C bond | -13.8 |
| C=CC(OCC=Cc1ccco1)c1cccs1 + BrBr ⇌ BrCC(Br)C(OCC=Cc1ccco1)c1cccs1 | addition of bromine to the C=C bond | -28.1 |
| C=CC(OCC=Cc1ccco1)c1cccs1 + O ⇌ OCCC(OCC=Cc1ccco1)c1cccs1 | addition of water to the C=C bond | -10.1 |
| C=CC(OCC=Cc1ccco1)c1cccs1 + C ⇌ C=C + CC(OCC=Cc1ccco1)c1cccs1 | exchange of groups with methane | 3.5 |
| COc1cccc(NC(=O)CSC)c1 + ClCl ⇌ COc1cc(NC(=O)CSC)ccc1Cl + Cl | chlorination of the aromatic ring | -27.5 |
| COc1cccc(NC(=O)CSC)c1 + C ⇌ CCSC + COc1cccc(NC=O)c1 | exchange of groups with methane | 10.5 |
| COc1cccc(NC(=O)CSC)c1 + O[N+](=O)[O-] ⇌ COc1ccc([N+](=O)[O-])c(NC(=O)CSC)c1 + O | nitration of the aromatic ring with nitric acid | -31.1 |
| COc1cccc(NC(=O)CSC)c1 + C ⇌ COc1cccc(NC(C)=O)c1 + CSC | exchange of groups with methane | 5.0 |
| COc1cccc(NC(=O)CSC)c1 + ClCl ⇌ CSCC(=O)Nc1cccc(OCCl)c1 + Cl | chlorination of a saturated carbon | -29.8 |
| COc1cccc(NC(=O)CSC)c1 + O[N+](=O)[O-] ⇌ COc1cccc(NC(=O)CSC)c1[N+](=O)[O-] + O | nitration of the aromatic ring with nitric acid | -23.5 |
| COc1cccc(NC(=O)CSC)c1 + O ⇌ COc1cccc(N)c1 + CSCC(=O)O | hydrolysis of the C(=O)-N bond | 5.8 |
| COc1cccc(NC(=O)CSC)c1 + OO ⇌ COc1cccc(NC(=O)CS(C)=O)c1 + O | oxidation of the sulfur atom with hydrogen peroxide | -53.9 |
| CCOC1(S)CNCC(S(N)(=O)=O)C1(Cc1nnsn1)C(=O)O + ClCl ⇌ CCOC1(S)C(Cl)NCC(S(N)(=O)=O)C1(Cc1nnsn1)C(=O)O + Cl | chlorination of a saturated carbon | -24.0 |
| CCOC1(S)CNCC(S(N)(=O)=O)C1(Cc1nnsn1)C(=O)O + CN ⇌ CCOC1(S)CNCC(S(N)(=O)=O)C1(Cc1nnsn1)C(=O)NC + O | condensation of the acid with methylamine | -7.7 |
| CCOC1(S)CNCC(S(N)(=O)=O)C1(Cc1nnsn1)C(=O)O + ClCl ⇌ CCOC1(S)CNCC(S(N)(=O)=O)C1(C(=O)O)C(Cl)c1nnsn1 + Cl | chlorination of a saturated carbon | -13.2 |
| CCOC1(S)CNCC(S(N)(=O)=O)C1(Cc1nnsn1)C(=O)O + C ⇌ CC + COC1(S)CNCC(S(N)(=O)=O)C1(Cc1nnsn1)C(=O)O | exchange of groups with methane | 5.9 |
| CCOC1(S)CNCC(S(N)(=O)=O)C1(Cc1nnsn1)C(=O)O ⇌ CCOC1(S)CNCC(S(N)(=O)=O)C1Cc1nnsn1 + O=C=O | loss of carbon dioxide | -14.4 |
| CCOC1(S)CNCC(S(N)(=O)=O)C1(Cc1nnsn1)C(=O)O + CO ⇌ CCOC1(S)CNCC(S(N)(=O)=O)C1(Cc1nnsn1)C(=O)OC + O | esterification with methanol | -6.8 |
| C(#Cc1nnnn1C#Cc1cnc[nH]1)c1ccccc1 + [H][H] ⇌ C(#Cc1nnnn1C=Cc1cnc[nH]1)c1ccccc1 | hydrogenation of the C#C bond to C=C | -55.2 |
| C(#Cc1nnnn1C#Cc1cnc[nH]1)c1ccccc1 + C ⇌ C#Cn1nnnc1C#Cc1ccccc1 + Cc1cnc[nH]1 | exchange of groups with methane | 8.7 |
| C(#Cc1nnnn1C#Cc1cnc[nH]1)c1ccccc1 + C ⇌ C#Cc1nnnn1C#Cc1cnc[nH]1 + Cc1ccccc1 | exchange of groups with methane | 11.3 |
| C(#Cc1nnnn1C#Cc1cnc[nH]1)c1ccccc1 + O[N+](=O)[O-] ⇌ O=[N+]([O-])c1ncc(C#Cn2nnnc2C#Cc2ccccc2)[nH]1 + O | nitration of the aromatic ring with nitric acid | -24.2 |
| C(#Cc1nnnn1C#Cc1cnc[nH]1)c1ccccc1 + O[N+](=O)[O-] ⇌ O=[N+]([O-])c1cccc(C#Cc2nnnn2C#Cc2cnc[nH]2)c1 + O | nitration of the aromatic ring with nitric acid | -29.6 |
| C(#Cc1nnnn1C#Cc1cnc[nH]1)c1ccccc1 + [H][H] ⇌ C(#Cn1nnnc1C=Cc1ccccc1)c1cnc[nH]1 | hydrogenation of the C#C bond to C=C | -44.8 |
| C(#Cc1nnnn1C#Cc1cnc[nH]1)c1ccccc1 + ClCl ⇌ Clc1nc[nH]c1C#Cn1nnnc1C#Cc1ccccc1 + Cl | chlorination of the aromatic ring | -27.9 |
| C(#Cc1nnnn1C#Cc1cnc[nH]1)c1ccccc1 + ClCl ⇌ Clc1ccc(C#Cc2nnnn2C#Cc2cnc[nH]2)cc1 + Cl | chlorination of the aromatic ring | -28.8 |
| CC(=O)Oc1c[nH]c2cc(C3CC3)ccc12 + [H][H] ⇌ CC(=O)Oc1c[nH]c2cc(C(C)C)ccc12 | opening of the three-membered ring with hydrogen | -36.7 |
| CC(=O)Oc1c[nH]c2cc(C3CC3)ccc12 + O[N+](=O)[O-] ⇌ CC(=O)Oc1c[nH]c2cc(C3CC3)c([N+](=O)[O-])cc12 + O | nitration of the aromatic ring with nitric acid | -29.0 |
| CC(=O)Oc1c[nH]c2cc(C3CC3)ccc12 + O ⇌ CC(=O)O + Oc1c[nH]c2cc(C3CC3)ccc12 | hydrolysis of the C(=O)-O bond | 1.5 |
| CC(=O)Oc1c[nH]c2cc(C3CC3)ccc12 + O[N+](=O)[O-] ⇌ CC(=O)Oc1c[nH]c2c([N+](=O)[O-])c(C3CC3)ccc12 + O | nitration of the aromatic ring with nitric acid | -30.2 |
| CC(=O)Oc1c[nH]c2cc(C3CC3)ccc12 + ClCl ⇌ CC(=O)Oc1c[nH]c2cc(C3CC3)cc(Cl)c12 + Cl | chlorination of the aromatic ring | -28.5 |
| CC(=O)Oc1c[nH]c2cc(C3CC3)ccc12 + ClCl ⇌ O=C(CCl)Oc1c[nH]c2cc(C3CC3)ccc12 + Cl | chlorination of a saturated carbon | -22.2 |
| CC(=O)Oc1c[nH]c2cc(C3CC3)ccc12 + [H][H] ⇌ CCCc1ccc2c(OC(C)=O)c[nH]c2c1 | opening of the three-membered ring with hydrogen | -35.8 |
| CC(=O)Oc1c[nH]c2cc(C3CC3)ccc12 + C ⇌ CC + O=COc1c[nH]c2cc(C3CC3)ccc12 | exchange of groups with methane | 10.6 |
| O=C=NCCO + C ⇌ CCO + CN=C=O | exchange of groups with methane | 5.0 |
| O=C=NCCO + ClCl ⇌ O=C=NCC(O)Cl + Cl | chlorination of a saturated carbon | -33.2 |
| O=C=NCCO + C ⇌ CCN=C=O + CO | exchange of groups with methane | 6.2 |
| O=C=NCCO ⇌ C=CN=C=O + O | loss of water | 7.0 |
| O=C=NCCO + ClCl ⇌ O=C=NC(Cl)CO + Cl | chlorination of a saturated carbon | -30.3 |
| O=C=NCCO ⇌ O=C=NCC=O + [H][H] | loss of hydrogen from the alcohol | 18.2 |
| CC(=O)NC1CCC=CC1Br + N ⇌ CC(=O)NC1CCC=CC1N + Br | exchange of bromine for amino | 4.5 |
| CC(=O)NC1CCC=CC1Br + Cl ⇌ CC(=O)NC1CCC=CC1Cl + Br | exchange of bromine for chlorine | 2.5 |
| CC(=O)NC1CCC=CC1Br + O ⇌ CC(=O)O + NC1CCC=CC1Br | hydrolysis of the C(=O)-N bond | 6.0 |
| CC(=O)NC1CCC=CC1Br ⇌ CC(=O)NC1=CC=CCC1 + Br | loss of hydrogen bromide | 15.2 |
| CC(=O)NC1CCC=CC1Br + Br ⇌ CC(=O)NC1CCC(Br)CC1Br | addition of hydrogen bromide to the C=C bond | -16.1 |
| CC(=O)NC1CCC=CC1Br + [H][H] ⇌ CC(=O)NC1CCCCC1Br | hydrogenation of the C=C bond | -28.7 |
| CC(=O)NC1CCC=CC1Br + ClCl ⇌ O=C(CCl)NC1CCC=CC1Br + Cl | chlorination of a saturated carbon | -26.7 |
| CC(=O)NC1CCC=CC1Br + ClCl ⇌ CC(=O)NC1C(Br)C=CCC1Cl + Cl | chlorination of a saturated carbon | -29.4 |